Computed conformers (gas phase, atoms numbered as in the SMILES, hydrogens last, from a machine-learned potential, ±0.004 eV)

O=C(Nc1cc2ccccc2cn1)Nc1cccnc1S

| conformer | shape | relative energy (eV) |
| --- | --- | --- |
| 1 | O1-C2-N3-C4 180°; C2-N3-C4-C5 -179°; O1-C2-N14-C15 0°; C2-N14-C15-C16 -1°; N19-C20-S21-H33 -2°; hydrogen bond N14-H···N13 1.84 Å | 0.000 |
| 2 | O1-C2-N3-C4 172°; C2-N3-C4-C5 -169°; O1-C2-N14-C15 -3°; C2-N14-C15-C16 16°; N19-C20-S21-H33 3°; hydrogen bond N14-H···N13 1.84 Å | 0.003 |
| 3 | O1-C2-N3-C4 2°; C2-N3-C4-C5 5°; O1-C2-N14-C15 -1°; C2-N14-C15-C16 -11°; N19-C20-S21-H33 -16° | 0.130 |
| 4 | O1-C2-N3-C4 -2°; C2-N3-C4-C5 -5°; O1-C2-N14-C15 174°; C2-N14-C15-C16 -53°; N19-C20-S21-H33 -5° | 0.158 |
| 5 | O1-C2-N3-C4 175°; C2-N3-C4-C5 -36°; O1-C2-N14-C15 -3°; C2-N14-C15-C16 14°; N19-C20-S21-H33 9° | 0.191 |

O=C(Nc1cc2ccccc2cn1)Nc1ncc[nH]1

| conformer | shape | relative energy (eV) |
| --- | --- | --- |
| 1 | O1-C2-N3-C4 179°; C2-N3-C4-C5 -179°; O1-C2-N14-C15 0°; C2-N14-C15-N16 179°; hydrogen bond N14-H···N13 1.90 Å; hydrogen bond N19-H···O1 2.04 Å | 0.000 |
| 2 | O1-C2-N3-C4 0°; C2-N3-C4-C5 1°; O1-C2-N14-C15 1°; C2-N14-C15-N16 180°; hydrogen bond N19-H···O1 2.05 Å | 0.099 |
| 3 | O1-C2-N3-C4 0°; C2-N3-C4-C5 1°; O1-C2-N14-C15 -180°; C2-N14-C15-N16 0°; hydrogen bond N3-H···N16 1.92 Å | 0.180 |
| 4 | O1-C2-N3-C4 -177°; C2-N3-C4-C5 35°; O1-C2-N14-C15 1°; C2-N14-C15-N16 -180°; hydrogen bond N19-H···O1 2.04 Å | 0.191 |

O=C(Nc1cc2ccccc2cn1)n1ccnc1SC(F)(F)F

| conformer | shape | relative energy (eV) |
| --- | --- | --- |
| 1 | O1-C2-N3-C4 -5°; C2-N3-C4-C5 4°; O1-C2-N14-C15 -10°; N17-C18-S19-C20 96°; C18-S19-C20-F21 -63° | 0.000 |
| 2 | O1-C2-N3-C4 3°; C2-N3-C4-C5 -5°; O1-C2-N14-C15 8°; N17-C18-S19-C20 -94°; C18-S19-C20-F21 62° | 0.001 |
| 3 | O1-C2-N3-C4 3°; C2-N3-C4-C5 1°; O1-C2-N14-C15 -164°; N17-C18-S19-C20 -12°; C18-S19-C20-F21 -59° | 0.065 |
| 4 | O1-C2-N3-C4 4°; C2-N3-C4-C5 -2°; O1-C2-N14-C15 -168°; N17-C18-S19-C20 -9°; C18-S19-C20-F21 66° | 0.067 |
| 5 | O1-C2-N3-C4 -5°; C2-N3-C4-C5 0°; O1-C2-N14-C15 145°; N17-C18-S19-C20 -88°; C18-S19-C20-F21 -56° | 0.169 |

O=C(Nc1cc2cn(CO)nc2nn1)c1ccc[nH]1

| conformer | shape | relative energy (eV) |
| --- | --- | --- |
| 1 | O1-C2-N3-C4 0°; C2-N3-C4-C5 1°; C7-N8-C9-O10 102°; N8-C9-O10-H25 64°; O1-C2-C15-C16 -180° | 0.000 |
| 2 | O1-C2-N3-C4 -1°; C2-N3-C4-C5 -5°; C7-N8-C9-O10 -103°; N8-C9-O10-H25 -65°; O1-C2-C15-C16 -20° | 0.228 |

O=C(Nc1cc2cnoc2cn1)c1cnn[nH]1

| conformer | shape | relative energy (eV) |
| --- | --- | --- |
| 1 | O1-C2-N3-C4 0°; C2-N3-C4-C5 0°; O1-C2-C13-C14 -180° | 0.000 |
| 2 | O1-C2-N3-C4 -1°; C2-N3-C4-C5 -6°; O1-C2-C13-C14 -24° | 0.205 |
| 3 | O1-C2-N3-C4 171°; C2-N3-C4-C5 -44°; O1-C2-C13-C14 161° | 0.289 |
| 4 | O1-C2-N3-C4 -180°; C2-N3-C4-C5 180°; O1-C2-C13-C14 0°; hydrogen bond N17-H···N12 1.85 Å | 0.330 |

O=C(Nc1cc2n[nH]nc2nn1)N[C@]12CCO[C@H]1CCCN2

| conformer | shape | relative energy (eV) |
| --- | --- | --- |
| 1 | O1-C2-N3-C4 -2°; C2-N3-C4-C5 0°; O1-C2-N13-C14 154°; C2-N13-C14-C15 -57°; N13 on C14 axial; C15 on C14 equatorial; O17 on C18 axial; hydrogen bond N3-H···N22 1.98 Å | 0.000 |
| 2 | O1-C2-N3-C4 4°; C2-N3-C4-C5 -9°; O1-C2-N13-C14 7°; C2-N13-C14-C15 -70°; N13 on C14 axial; C15 on C14 equatorial; O17 on C18 axial; hydrogen bond N22-H···O1 2.30 Å | 0.100 |
| 3 | O1-C2-N3-C4 1°; C2-N3-C4-C5 6°; O1-C2-N13-C14 -149°; C2-N13-C14-C15 -78°; N13 on C14 axial; C15 on C14 equatorial; O17 on C18 axial | 0.215 |
| 4 | O1-C2-N3-C4 169°; C2-N3-C4-C5 -23°; O1-C2-N13-C14 8°; C2-N13-C14-C15 -72°; N13 on C14 axial; C15 on C14 equatorial; O17 on C18 axial; hydrogen bond N22-H···O1 2.27 Å | 0.243 |
| 5 | O1-C2-N3-C4 2°; C2-N3-C4-C5 -6°; O1-C2-N13-C14 3°; C2-N13-C14-C15 -72°; hydrogen bond N22-H···O1 2.27 Å | 0.246 |